Tautomeric equilibria, calculated (isolated molecules, 298.15 K, machine-learned potential, ±0.4 kcal/mol):

tautomer A,tautomer B,ΔH (A to B) (kcal/mol),ΔG (A to B) (kcal/mol),B at equilibrium (%)
C=C(C)C=C(O)CF,C=C(C)CC(=O)CF,-6.1,-6.6,>99
C=C(C)C=C(O)CF,C=C(C)CC(O)=CF,2.7,2.5,1
C=C(C)C=C(O)CF,CC(C)=CC(=O)CF,-9.3,-10.2,>99
C=C(C)C=C(O)CF,CC(C)=CC(O)=CF,0.3,-0.1,54
NC(=O)c1csc(F)n1,N=C(O)c1csc(F)n1,12.7,13.1,<1
C=CCC(=O)NCCl,C=CCC(O)=NCCl,14.0,14.2,<1
C=CCC(=O)NCCl,C=CC=C(O)NCCl,18.9,19.4,<1
CC(C=O)CCCl,CC(=CO)CCCl,7.4,7.6,<1
NC1CC1C=C[N+](=O)[O-],NC1CC1C=C=[N+]([O-])O,39.5,38.7,<1
CCc1nc(N)cs1,CC=C1N=C(N)CS1,8.6,8.0,<1
CCc1nc(N)cs1,CC=C1NC(N)=CS1,23.1,22.4,<1
CCc1nc(N)cs1,CCC1=NC(=N)CS1,7.5,7.1,<1
CCc1nc(N)cs1,CC=C1NC(=N)CS1,14.0,13.0,<1
O=C(CCO)OCF,OCC=C(O)OCF,24.6,24.3,<1
CC(=O)C(=O)CCC#N,C=C(O)C(O)C=CC#N,23.6,24.7,<1
CC(=O)C(=O)CCC#N,CC(=O)C(O)=CCC#N,2.4,3.3,<1
CC(=O)C(=O)CCC#N,CC(=O)C(O)C=CC#N,9.7,10.5,<1
CC(=O)C(=O)CCC#N,C=C(O)C(O)=CCC#N,18.6,19.6,<1
C=COC(=O)CCOC,C=COC(O)=CCOC,22.9,23.2,<1
C#Cc1ccc(O)cn1,C#CC1=NCC(=O)C=C1,18.8,18.0,<1
O=CC1CCC(=O)N1,OC=C1CCC(O)=N1,12.6,12.8,<1
O=CC1CCC(=O)N1,O=CC1CC=C(O)N1,24.2,24.5,<1
O=CC1CCC(=O)N1,O=CC1CCC(O)=N1,10.1,10.1,<1